## Tautomeric equilibria, calculated (isolated molecules, 298.15 K, from a machine-learned potential, ±0.5 kcal/mol)

| tautomer A | tautomer B | ΔH (A to B) (kcal/mol) | ΔG (A to B) (kcal/mol) |
| --- | --- | --- | --- |
| OCC=C(O)CB(O)O | O=C(CCO)CB(O)O | -9.4 | -10.3 |
| OCCC(O)=CB(O)O | O=C(CCO)CB(O)O | -7.1 | -7.3 |
| CC(C)(C)C(=O)CC(O)=CCCl | CC(C)(C)C(O)=CC(=O)CCCl | -11.2 | -10.9 |
| CC(C)(C)C(=O)C=C(O)CCCl | CC(C)(C)C(O)=CC(=O)CCCl | -0.4 | -0.7 |
| CC(C)(C)C(O)=CC(O)=CCCl | CC(C)(C)C(O)=CC(=O)CCCl | -16.3 | -16.6 |
| CC(C)(C)C(=O)CC(=O)CCCl | CC(C)(C)C(O)=CC(=O)CCCl | -3.9 | -3.1 |
| CSc1cccc(C(O)=NCc2ccccc2)c1 | CSc1cccc(C(=O)NCc2ccccc2)c1 | -13.7 | -13.8 |